# Reaction energies, calculated (isolated molecules, 298.15 K, machine-learned potential, ±3 kJ/mol)

| reaction | reaction enthalpy (kJ/mol) |
| --- | --- |
| CN(C)CC(=O)OC(=O)CS(C)(=O)=O + C ⇌ CCN(C)C + CS(=O)(=O)CC(=O)OC=O | 43.6 |
| COCCOP(OC)OC + C ⇌ CCOP(OC)OC + COC | 20.9 |
| N#Cc1ccc(C(=O)C2CC2)cc1 + C#N ⇌ N#Cc1ccc(C(O)(C#N)C2CC2)cc1 | -26.8 |
| COC(O)(CC1CC1)P(C)C ⇌ COC(=CC1CC1)P(C)C + O | 46.4 |
| CC(=O)NC1CN(C(F)(F)F)CCO1 + ClCl ⇌ CC(=O)NC1CN(C(F)(F)F)CC(Cl)O1 + Cl | -123.3 |